Proton affinities (calculated, gas phase, 298.15 K, ±0.5 kcal/mol):

**N#CCC=COP(=O)(O)O**

ion formed	atom	proton affinity (kcal/mol)
N#CCC=COP(O)(O)=[OH+]	O	207.1
[NH+]#CCC=COP(=O)(O)O	N	186.3
N#CCC=C[OH+]P(=O)(O)O	O	173.7

**NCC=COP(=O)(O)O**

ion formed	atom	proton affinity (kcal/mol)
[NH3+]CC=COP(=O)(O)O	N	223.9

**Nc1ccc(C=COP(=O)(O)O)cc1**

ion formed	atom	proton affinity (kcal/mol)
Nc1ccc(C=COP(O)(O)=[OH+])cc1	O	212.4
[NH3+]c1ccc(C=COP(=O)(O)O)cc1	N	212.3
Nc1ccc(C=COP(=O)(O)[OH2+])cc1	O	185.8
Nc1ccc(C=C[OH+]P(=O)(O)O)cc1	O	184.0

**O=C(O)C=COP(=O)(O)O**

ion formed	atom	proton affinity (kcal/mol)
O=C(O)C=COP(O)(O)=[OH+]	O	208.2
O=P(O)(O)OC=CC(O)=[OH+]	O	204.0

**O=C(O)CC=COP(=O)(O)O**

ion formed	atom	proton affinity (kcal/mol)
O=C(O)CC=COP(O)(O)=[OH+]	O	213.8

**O=CC=COP(=O)(O)O**

ion formed	atom	proton affinity (kcal/mol)
O=CC=COP(O)(O)=[OH+]	O	206.8
O=P(O)(O)OC=CC=[OH+]	O	203.6

**O=P(O)(O)OC=CC(F)(F)F**

ion formed	atom	proton affinity (kcal/mol)
OP(O)(=[OH+])OC=CC(F)(F)F	O	196.0
O=P(O)(O)[OH+]C=CC(F)(F)F	O	167.4
O=P(O)([OH2+])OC=CC(F)(F)F	O	167.3

**O=P(O)(O)OC=CC1CC1**

ion formed	atom	proton affinity (kcal/mol)
OP(O)(=[OH+])OC=CC1CC1	O	203.9
O=P(O)(O)[OH+]C=CC1CC1	O	177.3
O=P(O)([OH2+])OC=CC1CC1	O	177.0